A relaxed molecule, computed positions (Å). Atoms in the order of the SMILES, hydrogens last

COC[C@](O)(C#N)C[C@H]1CO1

{"atoms": ["C", "O", "C", "C", "O", "C", "N", "C", "C", "C", "O", "H", "H", "H", "H", "H", "H", "H", "H", "H", "H", "H"],
 "positions": [[-1.322, 2.718, -1.346], [-0.706, 1.475, -1.607], [-0.24, 0.858, -0.431], [0.358, -0.477, -0.86], [1.294, -0.274, -1.892], [-0.737, -1.365, -1.331], [-1.585, -2.079, -1.656], [1.105, -1.165, 0.281], [0.235, -1.497, 1.454], [0.764, -1.46, 2.815], [-0.071, -0.404, 2.332], [-2.199, 2.589, -0.708], [-0.625, 3.406, -0.859], [-1.629, 3.132, -2.302], [-1.048, 0.708, 0.29], [0.546, 1.458, 0.041], [0.895, 0.359, -2.501], [1.553, -2.074, -0.12], [1.909, -0.498, 0.594], [-0.613, -2.145, 1.258], [0.317, -2.081, 3.58], [1.8, -1.186, 2.968]]}

Triple bond: C6#N7

Angles: C1–O2–C3 112°, O2–C3–C4 106°, C3–C4–O5 110°, C3–C4–C6 109°, C3–C4–C8 112°, O5–C4–C6 110°, O5–C4–C8 107°, C6–C4–C8 109°, C4–C6–N7 178°, C4–C8–C9 114°, C8–C9–C10 121°, C8–C9–O11 116°, C10–C9–O11 59°, C9–C10–O11 60°, C9–O11–C10 61°